# Reaction energies, computed (gas phase, 298.15 K, machine-learned potential, ±3 kJ/mol)

| reaction | heat of reaction (kJ/mol) | ΔG (kJ/mol) |
| --- | --- | --- |
| C=CC1CCC([N+](=O)[O-])CC1 + hydrogen chloride, Cl → O=[N+]([O-])C1CCC(CCCl)CC1 | -62 | -15 |